**Calculated reaction enthalpies from bond strengths (isolated molecules, 298.15 K, bond dissociation enthalpies in kJ/mol, ±2 kJ/mol)**

N#CCC1CC(=O)OC1=O + BrBr -> N#CCC1(Br)CC(=O)OC1=O + Br; broken C-H in N#CCC1CC(=O)OC1=O 385.0, Br-Br in BrBr 192.5; formed C-Br in N#CCC1(Br)CC(=O)OC1=O 244.1, H-Br in Br 364.7; ΔH 577.5 - 608.8 = -31.3 kJ/mol